Isomers, computed (gas phase, 298.15 K, ±0.3 kcal/mol):

**C18H21N3OS**

isomer	enthalpy above the lowest of these (kcal/mol)
C#C[C@]1(CC)[C@@H](SC)CC[C@@H]1C(=O)Nc1cccc2n[nH]cc12	0.0
C#C[C@@]1(CC)[C@H](C(=O)Nc2cccc3n[nH]cc23)CC[C@@H]1SC	0.6
C#C[C@]1(CC)[C@H](SC)CC[C@H]1C(=O)Nc1cccc2n[nH]cc12	0.9
C#C[C@]1(CC)[C@H](C(=O)Nc2cccc3n[nH]cc23)CC[C@@H]1SC	0.7

**C16H28N4O3S**

isomer	enthalpy above the lowest of these (kcal/mol)
C[C@H]1CCCC[C@@H]1OC[C@H]1C[C@@]1(CCO)[C@@H](N)Nc1nsnc1O	0.0
C[C@H]1CCCC[C@@H]1OC[C@H]1C[C@]1(CCO)[C@@H](N)Nc1nsnc1O	0.4
C[C@H]1CCCC[C@H]1OC[C@H]1C[C@]1(CCO)[C@@H](N)Nc1nsnc1O	1.5
C[C@H]1CCCC[C@@H]1OC[C@H]1C[C@]1(CCO)[C@H](N)Nc1nsnc1O	3.1

**C9H10O3**

isomer	enthalpy above the lowest of these (kcal/mol)
CCOC(=O)/C=C/c1ccco1	0.0
CCOC(=O)/C=C\c1ccco1	3.1

**C16H16**

isomer	enthalpy above the lowest of these (kcal/mol)
Cc1ccc(/C=C/c2ccc(C)cc2)cc1	0.0
Cc1ccc(/C=C\c2ccc(C)cc2)cc1	3.0

**C16H23NO2**

isomer	enthalpy above the lowest of these (kcal/mol)
CO[C@@H]1CC[C@H](Oc2cccc3c2CCNC3)CC1	1.6
CO[C@@H]1CC[C@@H](Oc2cccc3c2CCNC3)CC1	0.0

**C5H7NO3S**

isomer	enthalpy above the lowest of these (kcal/mol)
C[S@](=O)/C=C/C=C/[N+](=O)[O-]	0.0
C[S@](=O)/C=C/C=C\[N+](=O)[O-]	3.4
C[S@](=O)/C=C\C=C/[N+](=O)[O-]	4.1
C[S@](=O)/C=C\C=C\[N+](=O)[O-]	3.0